Geometry (calculated, gas phase, Å, at the energy minimum)

19
C8H9NO
H 0.5194 1.3828 -1.5257
H 1.6811 0.0627 1.7443
H 2.0856 -0.5626 -2.2134
C 0.6122 0.1766 1.6170
O -0.8980 -0.4578 -2.6440
H -1.7792 0.9050 -0.6387
C -2.0703 0.4549 1.4431
N -1.5635 0.1303 2.6351
H 0.1818 -2.1404 -2.7906
C 0.0769 0.5136 0.3759
H 1.4794 -1.4359 -0.8297
C 0.0770 -1.1196 -2.3832
H 0.1682 -0.2582 3.6726
H -3.1469 0.5605 1.3994
C -1.3057 0.6550 0.2996
C -0.2363 -0.0017 2.7017
H 1.9228 1.0961 -0.5009
C 0.9683 0.6814 -0.8240
C 1.2269 -0.6429 -1.5386
SMILES: O=CCCc1ccncc1

18
C9H4BrN3S
C -0.8490 1.0427 0.1087
C 0.4412 0.5946 0.4525
N 2.4374 1.0258 1.4843
C -4.1022 1.0899 -1.2356
C 2.8291 -0.2346 1.0854
Br -2.3699 -2.1883 -1.9859
S 4.4460 -0.7046 1.5468
N 2.1235 -1.1027 0.4039
H -1.1605 2.0295 0.4188
C 0.0182 -1.5237 -0.6714
H 4.6923 0.4495 2.1764
C 0.8808 -0.6848 0.0678
C -1.2310 -1.0695 -0.9975
H 0.3609 -2.5044 -0.9649
H -5.0728 1.4420 -1.4845
C -3.0014 0.6824 -0.9585
C -1.6945 0.2283 -0.6121
N 1.2518 1.4277 1.1658
SMILES: C#Cc1cc2nnc(S)nc2cc1Br